## Conformers (calculated, gas phase, atoms numbered as in the SMILES, hydrogens last, ±0.1 kcal/mol)

### C[S@@](=O)[C@@H](CN)Cc1ccc(C(F)(F)F)cc1

{"conformer": "1", "shape": "C1-S2-C4-C5 179°; S2-C4-C5-N6 76°; C4-C5-N6-H24 -58°; S2-C4-C7-C8 178°; C4-C7-C8-C9 -84°; hydrogen bond N6-H···O3 2.21 Å", "delta_e_kcal_per_mol": 0.00}
{"conformer": "2", "shape": "C1-S2-C4-C5 149°; S2-C4-C5-N6 -65°; C4-C5-N6-H24 -168°; S2-C4-C7-C8 74°; C4-C7-C8-C9 71°", "delta_e_kcal_per_mol": 0.56}
{"conformer": "3", "shape": "C1-S2-C4-C5 87°; S2-C4-C5-N6 -71°; C4-C5-N6-H24 170°; S2-C4-C7-C8 -70°; C4-C7-C8-C9 86°", "delta_e_kcal_per_mol": 0.66}
{"conformer": "4", "shape": "C1-S2-C4-C5 150°; S2-C4-C5-N6 -65°; C4-C5-N6-H24 -59°; S2-C4-C7-C8 75°; C4-C7-C8-C9 73°", "delta_e_kcal_per_mol": 1.20}
{"conformer": "5", "shape": "C1-S2-C4-C5 62°; S2-C4-C5-N6 34°; C4-C5-N6-H24 -177°; S2-C4-C7-C8 -70°; C4-C7-C8-C9 85°", "delta_e_kcal_per_mol": 1.21}

### C[S@@](=O)[C@H](CN)Cc1ccc(C(F)(F)F)cc1

{"conformer": "1", "shape": "C1-S2-C4-C5 -74°; S2-C4-C5-N6 -74°; C4-C5-N6-H24 -175°; S2-C4-C7-C8 -172°; C4-C7-C8-C9 -95°; hydrogen bond N6-H···O3 2.14 Å", "delta_e_kcal_per_mol": 0.00}
{"conformer": "2", "shape": "C1-S2-C4-C5 -149°; S2-C4-C5-N6 -61°; C4-C5-N6-H24 82°; S2-C4-C7-C8 -177°; C4-C7-C8-C9 79°", "delta_e_kcal_per_mol": 0.42}
{"conformer": "3", "shape": "C1-S2-C4-C5 -94°; S2-C4-C5-N6 60°; C4-C5-N6-H24 -84°; S2-C4-C7-C8 -175°; C4-C7-C8-C9 73°", "delta_e_kcal_per_mol": 0.85}
{"conformer": "4", "shape": "C1-S2-C4-C5 -46°; S2-C4-C5-N6 -61°; C4-C5-N6-H24 39°; S2-C4-C7-C8 -60°; C4-C7-C8-C9 97°; hydrogen bond N6-H···O3 2.22 Å", "delta_e_kcal_per_mol": 1.52}
{"conformer": "5", "shape": "C1-S2-C4-C5 -62°; S2-C4-C5-N6 94°; C4-C5-N6-H24 72°; S2-C4-C7-C8 -170°; C4-C7-C8-C9 -108°", "delta_e_kcal_per_mol": 1.83}

### C[S@@](=O)[C@H](CN)Cc1ccncc1

{"conformer": "1", "shape": "C1-S2-C4-C5 -138°; S2-C4-C5-N6 -58°; C4-C5-N6-H20 86°; S2-C4-C7-C8 -61°; C4-C7-C8-C9 -77°", "delta_e_kcal_per_mol": 0.00}
{"conformer": "2", "shape": "C1-S2-C4-C5 -137°; S2-C4-C5-N6 78°; C4-C5-N6-H20 -72°; S2-C4-C7-C8 -63°; C4-C7-C8-C9 -76°; hydrogen bond N6-H···O3 2.12 Å", "delta_e_kcal_per_mol": 0.15}
{"conformer": "3", "shape": "C1-S2-C4-C5 -153°; S2-C4-C5-N6 81°; C4-C5-N6-H20 175°; S2-C4-C7-C8 -172°; C4-C7-C8-C9 64°; hydrogen bond N6-H···O3 2.15 Å", "delta_e_kcal_per_mol": 0.78}
{"conformer": "4", "shape": "C1-S2-C4-C5 -142°; S2-C4-C5-N6 75°; C4-C5-N6-H20 -58°; S2-C4-C7-C8 -63°; C4-C7-C8-C9 103°; hydrogen bond N6-H···O3 2.13 Å", "delta_e_kcal_per_mol": 1.12}
{"conformer": "5", "shape": "C1-S2-C4-C5 -47°; S2-C4-C5-N6 -61°; C4-C5-N6-H20 -78°; S2-C4-C7-C8 -61°; C4-C7-C8-C9 98°; hydrogen bond N6-H···O3 2.21 Å", "delta_e_kcal_per_mol": 1.28}

### C[S@@](=O)C[C@H](CN)C(C)(C)C

{"conformer": "1", "shape": "C1-S2-C4-C5 176°; S2-C4-C5-C6 54°; C4-C5-C6-N7 51°; C5-C6-N7-H20 156°; C4-C5-C8-C9 -172°; hydrogen bond N7-H···O3 2.13 Å", "delta_e_kcal_per_mol": 0.00}
{"conformer": "2", "shape": "C1-S2-C4-C5 176°; S2-C4-C5-C6 -100°; C4-C5-C6-N7 48°; C5-C6-N7-H20 62°; C4-C5-C8-C9 177°", "delta_e_kcal_per_mol": 0.15}
{"conformer": "3", "shape": "C1-S2-C4-C5 -49°; S2-C4-C5-C6 -61°; C4-C5-C6-N7 84°; C5-C6-N7-H20 159°; C4-C5-C8-C9 -50°; hydrogen bond N7-H···O3 1.98 Å", "delta_e_kcal_per_mol": 0.15}
{"conformer": "4", "shape": "C1-S2-C4-C5 -176°; S2-C4-C5-C6 -75°; C4-C5-C6-N7 144°; C5-C6-N7-H20 -62°; C4-C5-C8-C9 -69°", "delta_e_kcal_per_mol": 1.31}
{"conformer": "5", "shape": "C1-S2-C4-C5 78°; S2-C4-C5-C6 -133°; C4-C5-C6-N7 67°; C5-C6-N7-H20 167°; C4-C5-C8-C9 -53°", "delta_e_kcal_per_mol": 1.48}

### C[S@@](=O)C[C@@H](CN)C(F)F

{"conformer": "1", "shape": "C1-S2-C4-C5 174°; S2-C4-C5-C6 57°; C4-C5-C6-N7 51°; C5-C6-N7-H19 155°; C4-C5-C8-F9 172°; hydrogen bond N7-H···O3 2.21 Å", "delta_e_kcal_per_mol": 0.00}
{"conformer": "2", "shape": "C1-S2-C4-C5 -171°; S2-C4-C5-C6 -50°; C4-C5-C6-N7 -56°; C5-C6-N7-H19 -76°; C4-C5-C8-F9 173°", "delta_e_kcal_per_mol": 2.31}
{"conformer": "3", "shape": "C1-S2-C4-C5 -74°; S2-C4-C5-C6 150°; C4-C5-C6-N7 47°; C5-C6-N7-H19 -173°; C4-C5-C8-F9 -66°", "delta_e_kcal_per_mol": 2.90}
{"conformer": "4", "shape": "C1-S2-C4-C5 -171°; S2-C4-C5-C6 146°; C4-C5-C6-N7 -176°; C5-C6-N7-H19 -167°; C4-C5-C8-F9 -60°", "delta_e_kcal_per_mol": 2.99}
{"conformer": "5", "shape": "C1-S2-C4-C5 -171°; S2-C4-C5-C6 -48°; C4-C5-C6-N7 -153°; C5-C6-N7-H19 176°; C4-C5-C8-F9 60°", "delta_e_kcal_per_mol": 3.38}

### C[S@@](=O)C[C@@H](CN)C1CCC1

{"conformer": "1", "shape": "C1-S2-C4-C5 172°; S2-C4-C5-C6 55°; C4-C5-C6-N7 52°; C5-C6-N7-H20 49°; C4-C5-C8-C9 64°; hydrogen bond N7-H···O3 2.28 Å", "delta_e_kcal_per_mol": 0.00}
{"conformer": "2", "shape": "C1-S2-C4-C5 172°; S2-C4-C5-C6 -66°; C4-C5-C6-N7 -59°; C5-C6-N7-H20 -71°; C4-C5-C8-C9 163°", "delta_e_kcal_per_mol": 0.09}
{"conformer": "3", "shape": "C1-S2-C4-C5 -163°; S2-C4-C5-C6 113°; C4-C5-C6-N7 -46°; C5-C6-N7-H20 -43°; C4-C5-C8-C9 170°; hydrogen bond N7-H···O3 2.21 Å", "delta_e_kcal_per_mol": 0.87}
{"conformer": "4", "shape": "C1-S2-C4-C5 -97°; S2-C4-C5-C6 68°; C4-C5-C6-N7 57°; C5-C6-N7-H20 69°; C4-C5-C8-C9 172°", "delta_e_kcal_per_mol": 1.15}
{"conformer": "5", "shape": "C1-S2-C4-C5 -168°; S2-C4-C5-C6 166°; C4-C5-C6-N7 64°; C5-C6-N7-H20 59°; C4-C5-C8-C9 178°", "delta_e_kcal_per_mol": 1.21}